## Conformers, computed (gas phase, atoms numbered as in the SMILES, hydrogens last, machine-learned potential, ±0.4 kJ/mol)

### CS[C@@]12C[C@@H](F)C[C@H](Cl)[C@]1(Cl)O[C@H](F)C2

conformer	shape	relative energy (kJ/mol)
1	C1-S2-C3-C4 147°; S2 on C3 axial; C15 on C3 equatorial; F6 on C5 axial; Cl9 on C8 equatorial; Cl11 on C10 equatorial; O12 on C10 axial	0.00
2	C1-S2-C3-C4 35°; S2 on C3 axial; C15 on C3 equatorial; F6 on C5 axial; Cl9 on C8 equatorial; Cl11 on C10 equatorial; O12 on C10 axial	0.16
3	C1-S2-C3-C4 -83°; S2 on C3 axial; C15 on C3 equatorial; F6 on C5 axial; Cl9 on C8 equatorial; Cl11 on C10 equatorial; O12 on C10 axial	4.91
4	C1-S2-C3-C4 -67°	22.04
5	C1-S2-C3-C4 -40°; S2 on C3 equatorial; C15 on C3 axial; F6 on C5 equatorial; Cl9 on C8 axial; Cl11 on C10 axial; O12 on C10 equatorial	22.94

### C=CNC(=O)NOC(C)=O

conformer	shape	relative energy (kJ/mol)
1	C1-C2-N3-C4 179°; C2-N3-C4-O5 1°; N3-C4-N6-O7 -23°; C4-N6-O7-C8 -110°; N6-O7-C8-C9 179°	0.00
2	C1-C2-N3-C4 -180°; C2-N3-C4-O5 1°; N3-C4-N6-O7 -23°; C4-N6-O7-C8 -117°; N6-O7-C8-C9 -178°; hydrogen bond N6-H···O10 2.04 Å	0.08
3	C1-C2-N3-C4 -176°; C2-N3-C4-O5 2°; N3-C4-N6-O7 178°; C4-N6-O7-C8 -80°; N6-O7-C8-C9 171°	5.06
4	C1-C2-N3-C4 -2°; C2-N3-C4-O5 0°; N3-C4-N6-O7 24°; C4-N6-O7-C8 111°; N6-O7-C8-C9 -179°; hydrogen bond N6-H···O10 2.06 Å	8.13
5	C1-C2-N3-C4 175°; C2-N3-C4-O5 1°; N3-C4-N6-O7 22°; C4-N6-O7-C8 -121°; N6-O7-C8-C9 -4°	11.48

### CC(=O)Oc1cc(N)on1

conformer	shape	relative energy (kJ/mol)
1	C1-C2-O4-C5 -180°; C2-O4-C5-C6 5°; C6-C7-N8-H15 -27°	0.00
2	C1-C2-O4-C5 12°; C2-O4-C5-C6 -133°; C6-C7-N8-H15 -27°	13.83

### C[C@@H]1OOC[C@@H]1NC(=O)[C@H]1CC[C@@](F)(/N=N/c2ccccc2)[C@H]1Cl

conformer	shape	relative energy (kJ/mol)
1	C5-C6-N7-C8 148°; C6-N7-C8-O9 -3°; N7-C8-C10-C11 6°; C12-C13-N15-N16 22°; N15-N16-C17-C18 -7°	0.00
2	C5-C6-N7-C8 130°; C6-N7-C8-O9 -2°; N7-C8-C10-C11 171°; C12-C13-N15-N16 20°; N15-N16-C17-C18 -4°	0.09
3	C5-C6-N7-C8 140°; C6-N7-C8-O9 -1°; N7-C8-C10-C11 169°; C12-C13-N15-N16 -117°; N15-N16-C17-C18 -175°	3.51
4	C5-C6-N7-C8 73°; C6-N7-C8-O9 6°; N7-C8-C10-C11 2°; C12-C13-N15-N16 -119°; N15-N16-C17-C18 5°	6.27
5	C5-C6-N7-C8 138°; C6-N7-C8-O9 -2°; N7-C8-C10-C11 170°; C12-C13-N15-N16 162°; N15-N16-C17-C18 -180°	6.67

### C[C@@H]1OOC[C@@H]1NC(=O)[C@H]1CC[C@](F)(/N=N/c2ccccc2)[C@H]1Cl

conformer	shape	relative energy (kJ/mol)
1	C5-C6-N7-C8 154°; C6-N7-C8-O9 -2°; N7-C8-C10-C11 175°; C12-C13-N15-N16 -72°; N15-N16-C17-C18 -6°	0.00
2	C5-C6-N7-C8 70°; C6-N7-C8-O9 -10°; N7-C8-C10-C11 -175°; C12-C13-N15-N16 -65°; N15-N16-C17-C18 -180°	6.02
3	C5-C6-N7-C8 148°; C6-N7-C8-O9 1°; N7-C8-C10-C11 168°; C12-C13-N15-N16 123°; N15-N16-C17-C18 10°	10.33
4	C5-C6-N7-C8 132°; C6-N7-C8-O9 0°; N7-C8-C10-C11 172°; C12-C13-N15-N16 123°; N15-N16-C17-C18 -171°	13.88
5	C5-C6-N7-C8 146°; C6-N7-C8-O9 1°; N7-C8-C10-C11 180°; C12-C13-N15-N16 119°; N15-N16-C17-C18 -175°	14.61